**Computed electron affinities of radicals (isolated molecules, 298.15 K, from a machine-learned potential, ±1.9 kJ/mol)**

radical,anion,electron affinity (kJ/mol)
CSN1C[C]1C(C)=O,CSN1C[C-]1C(C)=O,174
[CH2]C(=O)C1CN1SC,[CH2-]C(=O)C1CN1SC,200
CSN1CC1[S],CSN1CC1[S-],224